Isomers of C11H17BrN3O7PS, calculated (isolated molecules, 298.15 K, machine-learned potential, ±0.3 kcal/mol)

| isomer | ΔH relative to the lowest isomer listed (kcal/mol) |
| --- | --- |
| CO[C@@H](C=O)[P@](C)O[C@@H](Cc1noc(Br)n1)S(=O)(=O)CNC(C)=O | 0.0 |
| CO[C@@H](C=O)[P@@](C)O[C@H](Cc1noc(Br)n1)S(=O)(=O)CNC(C)=O | 0.7 |
| CO[C@@H](C=O)[P@@](C)O[C@@H](Cc1noc(Br)n1)S(=O)(=O)CNC(C)=O | 0.8 |
| CO[C@@H](C=O)[P@](C)O[C@H](Cc1noc(Br)n1)S(=O)(=O)CNC(C)=O | 1.4 |